Calculated effects of one substituent (isolated molecules, 298.15 K, ±0.5 kcal/mol)

**Bond dissociation enthalpy**

substituent: molecule; product; bond dissociation enthalpy (kcal/mol)
- tert-butyl: CSCCCC(C)(C)C; [CH2]SC + [CH2]CC(C)(C)C; 80.9
- H: CCCSC; [CH2]C + [CH2]SC; 81.0
- methylthio: CSCCCSC; [CH2]SC + [CH2]CSC; 81.0
- isopropyl: CSCCCC(C)C; [CH2]SC + [CH2]CC(C)C; 81.3
- ethyl: CCCCCSC; [CH2]CCC + [CH2]SC; 81.3
- methyl: CCCCSC; [CH2]CC + [CH2]SC; 81.3
- mercapto: CSCCCS; [CH2]SC + [CH2]CS; 81.4
- cyclobutyl: CSCCCC1CCC1; [CH2]SC + [CH2]CC1CCC1; 81.6
- dimethylphosphoryl: CSCCCP(C)(C)=O; [CH2]SC + [CH2]CP(C)(C)=O; 81.6
- methylsulfonyl: CSCCCS(C)(=O)=O; [CH2]SC + [CH2]CS(C)(=O)=O; 81.6
- dimethylamino: CSCCCN(C)C; [CH2]SC + [CH2]CN(C)C; 81.7
- propargyl: C#CCCCCSC; C#CCC[CH2] + [CH2]SC; 82.0
- formyl: CSCCCC=O; [CH2]SC + [CH2]CC=O; 82.1
- 2-oxopropyl: CSCCCCC(C)=O; [CH2]SC + [CH2]CCC(C)=O; 82.3
- benzyl: CSCCCCc1ccccc1; [CH2]SC + [CH2]CCc1ccccc1; 82.4
- diazomethyl: CSCCCC=[N+]=[N-]; [CH2]SC + [CH2]CC=[N+]=[N-]; 82.5
- ethynyl: C#CCCCSC; C#CC[CH2] + [CH2]SC; 82.9
- carbamoyl: CSCCCC(N)=O; [CH2]SC + [CH2]CC(N)=O; 83.2
- acetyl: CSCCCC(C)=O; [CH2]SC + [CH2]CC(C)=O; 83.3
- acetamido: CSCCCNC(C)=O; [CH2]SC + [CH2]CNC(C)=O; 83.4

- dimethylamino: CC(C)COC(=O)CN(C)C; CC(C)C[O] + CN(C)C[C]=O; 97.7
- bromo: CC(C)COC(=O)CBr; CC(C)C[O] + O=[C]CBr; 98.3
- chloro: CC(C)COC(=O)CCl; CC(C)C[O] + O=[C]CCl; 98.5
- methoxy: COCC(=O)OCC(C)C; COC[C]=O + CC(C)C[O]; 98.9
- mercapto: CC(C)COC(=O)CS; CC(C)C[O] + O=[C]CS; 99.3
- amino: CC(C)COC(=O)CN; CC(C)C[O] + NC[C]=O; 99.4
- fluoro: CC(C)COC(=O)CF; CC(C)C[O] + O=[C]CF; 99.5
- cyclopropyl: CC(C)COC(=O)CC1CC1; CC(C)C[O] + O=[C]CC1CC1; 99.7
- acetyl: CC(=O)CC(=O)OCC(C)C; CC(=O)C[C]=O + CC(C)C[O]; 99.8
- isopropyl: CC(C)COC(=O)CC(C)C; CC(C)C[O] + CC(C)C[C]=O; 100.0
- dimethylphosphino: CC(C)COC(=O)CP(C)C; CC(C)C[O] + CP(C)C[C]=O; 100.0
- 2-thienyl: CC(C)COC(=O)Cc1cccs1; CC(C)C[O] + O=[C]Cc1cccs1; 100.5
- aminomethyl: CC(C)COC(=O)CCN; CC(C)C[O] + NCC[C]=O; 100.5
- nitrooxy: CC(C)COC(=O)CO[N+](=O)[O-]; CC(C)C[O] + O=[C]CO[N+](=O)[O-]; 101.3
- carboxy: CC(C)COC(=O)CC(=O)O; CC(C)C[O] + O=[C]CC(=O)O; 101.3
- hydroxymethyl: CC(C)COC(=O)CCO; CC(C)C[O] + O=[C]CCO; 101.3
- carboxymethyl: CC(C)COC(=O)CCC(=O)O; CC(C)C[O] + O=[C]CCC(=O)O; 101.5
- benzyl: CC(C)COC(=O)CCc1ccccc1; CC(C)C[O] + O=[C]CCc1ccccc1; 101.5
- dimethoxyphosphoryl: COP(=O)(CC(=O)OCC(C)C)OC; COP(=O)(C[C]=O)OC + CC(C)C[O]; 101.6
- methylsulfonyl: CC(C)COC(=O)CS(C)(=O)=O; CC(C)C[O] + CS(=O)(=O)C[C]=O; 102.9

**Deprotonation enthalpy**

substituent: molecule; product; deprotonation enthalpy (kcal/mol)
- carbamoyl: COC(O)(CN)CC(N)=O; COC([O-])(CN)CC(N)=O; 345.9
- ethynyl: C#CCC(O)(CN)OC; C#CCC([O-])(CN)OC; 356.5
- 2-furyl: COC(O)(CN)Cc1ccco1; COC([O-])(CN)Cc1ccco1; 359.3
- dimethylamino: COC(O)(CN)CN(C)C; COC([O-])(CN)CN(C)C; 359.8
- ethyl: CCCC(O)(CN)OC; CCCC([O-])(CN)OC; 360.5
- H: COC(C)(O)CN; COC(C)([O-])CN; 362.3